# Computed reaction enthalpies from bond strengths (isolated molecules, 298.15 K, bond dissociation enthalpies in kJ/mol, ±1.9 kJ/mol)

NC(=O)CCCCO + F -> NC(=O)CCCCF + O
Broken: C-O in NC(=O)CCCCO 407, F-H in F 570
Formed: C-F in NC(=O)CCCCF 476, O-H in O 496
ΔH = 977 - 972 = 5 kJ/mol

NC(=O)CCCl + BrBr -> NC(=O)CC(Cl)Br + Br
Broken: C-H in NC(=O)CCCl 409, Br-Br in BrBr 192
Formed: C-Br in NC(=O)CC(Cl)Br 271, H-Br in Br 365
ΔH = 601 - 636 = -35 kJ/mol

NC(=O)CCO + Cl -> NC(=O)C(Cl)CO + [H][H]
Broken: C-H in NC(=O)CCO 403, Cl-H in Cl 431
Formed: C-Cl in NC(=O)C(Cl)CO 334, H-H in [H][H] 435
ΔH = 834 - 769 = 65 kJ/mol